# Reaction energies, calculated (isolated molecules, 298.15 K, from a machine-learned potential, ±2 kJ/mol)

reaction,reaction enthalpy (kJ/mol)
COC(=O)C=CCOO + ClCl = COC(=O)C=CC(Cl)OO + Cl,-132
COC(=O)C=CCOO + [H][H] = COC(=O)C=CCO + O,-319
COC(=O)C=CCOO + O = COC(=O)CC(O)COO,-53
COC(=O)C=CCOO + [H][H] = COC(=O)CCCOO,-140
C=CCC=NCCl + Br = CC(Br)CC=NCCl,-83
C=CCC=NCCl + O = C=CCC=NCO + Cl,9
C=CCC=NCCl + C = C=CCC + C=NCCl,35
C=CCC=NCCl + BrBr = ClCN=CCC(Br)CBr,-124
O=S(=O)(O)OCCl + O = O=S(=O)(O)OCO + Cl,-13
O=S(=O)(O)OCCl + ClCl = O=S(=O)(O)OC(Cl)Cl + Cl,-96
O=S(=O)(O)OCCl + O = O=S(=O)(O)O + OCCl,3
FC(F)(F)n1cncn1 + ClCl = FC(F)(F)n1ncnc1Cl + Cl,-96
FC(F)(F)n1cncn1 + O[N+](=O)[O-] = O=[N+]([O-])c1ncn(C(F)(F)F)n1 + O,-80
FC(F)(F)n1cncn1 + ClCl = FC(F)(F)n1cnc(Cl)n1 + Cl,-108
FC(F)(F)n1cncn1 + O[N+](=O)[O-] = O=[N+]([O-])c1ncnn1C(F)(F)F + O,-57
COCCS(C)=O + C = CCOC + CS(C)=O,12
COCCS(C)=O + C = CCS(C)=O + COC,21
COCCS(C)=O + ClCl = COCCS(=O)CCl + Cl,-102
COCCS(C)=O + ClCl = COC(Cl)CS(C)=O + Cl,-142
C#Cc1ccsc1OC + O[N+](=O)[O-] = C#Cc1cc([N+](=O)[O-])sc1OC + O,-115
C#Cc1ccsc1OC + O[N+](=O)[O-] = C#Cc1c([N+](=O)[O-])csc1OC + O,-107
C#Cc1ccsc1OC + ClCl = C#Cc1cc(Cl)sc1OC + Cl,-103